# Bonds broken and formed, computed (isolated molecules, 298.15 K, bond dissociation enthalpies in kcal/mol, machine-learned potential, ±0.5 kcal/mol)

OC(O)(CCl)C(F)F + C (methane) → CCl (chloromethane) + CC(O)(O)C(F)F: ΔH 2.0 kcal/mol
  broken: Cl-C in OC(O)(CCl)C(F)F 84.9, C-H in C (methane) 104.7
  formed: Cl-C in CCl (chloromethane) 83.6, C-H in CC(O)(O)C(F)F 104.0

OC(O)(CF)CS + Br (hydrogen bromide) → OC(O)(CF)CBr + S (hydrogen sulfide): ΔH 3.1 kcal/mol
  broken: C-S in OC(O)(CF)CS 77.7, Br-H in Br (hydrogen bromide) 87.2
  formed: C-Br in OC(O)(CF)CBr 70.9, S-H in S (hydrogen sulfide) 90.9